Geometry, computed (gas phase, Å, at the energy minimum)

26
C8H15NOS
C 0.72 -0.89 -0.82
O -0.83 3.38 0.95
C -1.05 -1.37 0.76
C -0.80 -1.02 -0.71
S -1.75 0.37 -1.38
C 1.24 0.42 -0.23
H -0.24 3.29 1.70
H -1.12 -1.85 -1.34
H 1.14 2.56 -0.53
C 0.68 1.65 -0.93
H -1.18 2.63 -1.38
C 0.21 -2.16 1.20
C 1.18 -2.10 -0.00
H -2.20 2.02 0.69
H -1.97 -1.94 0.88
N -1.19 2.02 0.64
C -0.83 1.80 -0.76
H 0.65 -1.70 2.08
H 1.04 -0.95 -1.86
H -0.03 -3.19 1.46
H 0.90 1.61 -1.99
H 0.99 0.47 0.84
H 2.22 -2.02 0.30
H 1.08 -3.00 -0.61
H -1.16 -0.46 1.34
H 2.33 0.43 -0.30

Structure: ON[C@H]1CC[C@H]2CCC[C@H]2S1

26
C8H15NOS
C 0.08 0.31 -0.97
C 0.15 0.26 2.05
C 0.74 1.38 1.22
H -0.20 -1.46 -3.46
C -0.66 0.34 -2.30
C 0.04 1.57 -0.13
H -0.12 0.89 -3.07
H -0.92 0.44 2.20
H -1.63 0.84 -2.16
C -0.87 -1.15 -2.67
H 0.39 -2.43 -1.42
H -1.33 -2.73 -1.19
C -0.57 -0.89 -0.28
H 1.80 1.17 1.06
H 0.49 2.40 -0.66
H -1.01 1.84 0.04
H 1.13 0.03 -1.15
H 0.29 -0.54 3.89
H -1.89 -1.32 -3.03
O 2.10 -0.15 3.30
H -1.60 -0.61 -0.02
S 0.29 -1.38 1.22
N 0.71 0.23 3.38
C -0.60 -1.95 -1.37
H 2.54 0.60 3.72
H 0.67 2.30 1.81

Structure: ON[C@H]1CC[C@@H]2CCC[C@H]2S1

26
C8H15NOS
H -0.55 2.64 -1.20
H 0.07 -2.81 -1.07
C -0.00 1.90 -0.60
C -1.24 -1.37 1.57
H 1.66 2.98 -0.24
H -0.02 3.42 1.72
C 0.58 -1.03 0.07
C -0.29 -0.28 1.09
H -1.59 -3.28 0.56
H -2.14 -0.98 2.04
C 0.78 0.97 -1.52
C -1.55 -2.22 0.31
H 0.30 0.16 1.89
H 0.08 0.56 -2.25
N 0.92 2.57 0.32
H -2.52 -1.94 -0.11
H 2.02 -0.78 -1.50
H 1.51 1.56 -2.08
H -0.81 -1.37 -1.55
H 1.22 -1.69 0.67
H 2.26 0.28 -0.13
O 0.25 3.72 0.85
C 1.50 -0.16 -0.77
H -0.72 -1.98 2.31
S -1.29 1.03 0.32
C -0.42 -1.91 -0.69

Structure: ON[C@H]1CC[C@@H]2CCC[C@@H]2S1

41
C18H19ClOSSi
C -1.13 0.85 -1.53
C 3.53 1.48 2.49
H -4.72 -1.92 -2.58
C -0.83 2.01 -2.27
O -3.02 -1.65 -1.51
H 0.62 3.56 -2.57
C 3.14 2.73 0.41
H -1.81 -3.25 -1.02
H 4.07 3.26 0.57
H -3.04 -0.92 1.11
C 1.89 -0.04 3.32
C 2.75 1.72 1.34
C 1.53 1.02 1.15
H -3.87 -3.42 -2.16
H -3.23 -2.36 -3.44
C -1.73 -2.19 -1.30
C 2.33 3.05 -0.63
S -1.82 2.53 -3.63
H -1.14 -2.16 -2.23
H 3.73 0.43 4.34
H 4.46 2.03 2.59
H 2.59 3.85 -1.31
C -2.10 -1.30 1.49
C 1.12 0.17 2.20
H 0.15 -0.30 2.15
H 1.53 -0.70 4.10
H 1.59 -1.88 0.17
C 0.32 2.71 -1.97
C 0.74 1.24 -0.05
H 0.60 -3.32 -0.08
Cl -2.40 -2.99 2.02
H 0.76 -2.62 1.53
C 1.11 2.33 -0.87
H -1.83 -0.73 2.38
H -2.77 1.59 -3.48
C -3.75 -2.38 -2.48
C 0.67 -2.38 0.47
C -0.37 0.43 -0.45
Si -0.82 -1.32 0.10
H -1.98 0.26 -1.84
C 3.12 0.60 3.46

Structure: COC[Si@](C)(CCl)c1cc(S)cc2ccc3ccccc3c12

11
C3H5NO2
H -1.12 -0.84 -0.15
C -0.84 0.21 -0.07
H 1.94 -0.15 1.07
H -1.56 2.27 -0.06
H 1.73 -2.24 0.10
C 1.42 -0.32 0.12
N 0.35 0.63 0.06
C -1.91 1.23 -0.14
O 0.97 -1.65 0.02
H 2.11 -0.08 -0.69
O -3.08 0.94 -0.26

Structure: O=C/C=N/CO

11
C3H5NO2
N 1.06 -0.55 0.33
C 1.06 0.60 -0.21
H 0.22 2.27 -1.35
H 2.03 1.06 -0.37
O -1.24 -1.16 -0.25
C -0.07 1.51 -0.61
C -0.12 -1.35 0.57
H -1.62 -0.30 -0.03
H 0.19 -2.38 0.41
O -1.17 1.53 -0.12
H -0.34 -1.23 1.63

Structure: O=C/C=N\CO